Conformers, calculated (gas phase, atoms numbered as in the SMILES, hydrogens last, from a machine-learned potential, ±0.1 kcal/mol)

**O=C/C(=C\OC(F)(F)F)C1CC1**

{"conformer": "1", "shape": "O1-C2-C3-C4 -177°; C3-C4-O5-C6 -173°; C4-O5-C6-F7 -179°; C2-C3-C10-C11 84°", "relative_energy_kcal_per_mol": 0.00}
{"conformer": "2", "shape": "O1-C2-C3-C4 178°; C3-C4-O5-C6 -174°; C4-O5-C6-F7 180°; C2-C3-C10-C11 -159°", "relative_energy_kcal_per_mol": 0.01}
{"conformer": "3", "shape": "O1-C2-C3-C4 180°; C3-C4-O5-C6 179°; C4-O5-C6-F7 -180°; C2-C3-C10-C11 36°", "relative_energy_kcal_per_mol": 0.23}
{"conformer": "4", "shape": "O1-C2-C3-C4 180°; C3-C4-O5-C6 180°; C4-O5-C6-F7 60°; C2-C3-C10-C11 145°", "relative_energy_kcal_per_mol": 0.85}

**O=C/C(=C/c1ccc(C(F)(F)F)cc1)C1CC1**

{"conformer": "1", "shape": "O1-C2-C3-C4 -173°; C3-C4-C5-C6 -41°; C7-C8-C9-F10 -158°; C2-C3-C15-C16 -43°", "relative_energy_kcal_per_mol": 0.00}
{"conformer": "2", "shape": "O1-C2-C3-C4 176°; C3-C4-C5-C6 31°; C7-C8-C9-F10 157°; C2-C3-C15-C16 -65°", "relative_energy_kcal_per_mol": 0.45}
{"conformer": "3", "shape": "O1-C2-C3-C4 -176°; C3-C4-C5-C6 151°; C7-C8-C9-F10 -149°; C2-C3-C15-C16 135°", "relative_energy_kcal_per_mol": 0.45}
{"conformer": "4", "shape": "O1-C2-C3-C4 4°; C3-C4-C5-C6 142°; C7-C8-C9-F10 49°; C2-C3-C15-C16 27°", "relative_energy_kcal_per_mol": 3.25}
{"conformer": "5", "shape": "O1-C2-C3-C4 179°; C3-C4-C5-C6 84°; C7-C8-C9-F10 24°; C2-C3-C15-C16 -110°", "relative_energy_kcal_per_mol": 3.40}

**O=C/C=C(\CC(=O)O)C1CC1**

{"conformer": "1", "shape": "O1-C2-C3-C4 -23°; C3-C4-C5-C6 95°; C4-C5-C6-O7 99°; C5-C6-O8-H16 -1°; C3-C4-C9-C10 -17°; hydrogen bond O8-H···O1 1.77 Å", "relative_energy_kcal_per_mol": 0.00}
{"conformer": "2", "shape": "O1-C2-C3-C4 -22°; C3-C4-C5-C6 94°; C4-C5-C6-O7 94°; C5-C6-O8-H16 2°; C3-C4-C9-C10 78°; hydrogen bond O8-H···O1 1.78 Å", "relative_energy_kcal_per_mol": 0.18}
{"conformer": "3", "shape": "O1-C2-C3-C4 7°; C3-C4-C5-C6 -75°; C4-C5-C6-O7 -14°; C5-C6-O8-H16 180°; C3-C4-C9-C10 22°", "relative_energy_kcal_per_mol": 1.32}
{"conformer": "4", "shape": "O1-C2-C3-C4 -7°; C3-C4-C5-C6 77°; C4-C5-C6-O7 14°; C5-C6-O8-H16 -179°; C3-C4-C9-C10 93°", "relative_energy_kcal_per_mol": 2.13}